Calculated conformers (gas phase, atoms numbered as in the SMILES, hydrogens last, from a machine-learned potential, ±0.004 eV)

CC(=O)C/C=N\CC=O:

conformer: shape | energy above the lowest (eV)
1: C1-C2-C4-C5 119°; C2-C4-C5-N6 -135°; C5-N6-C7-C8 75°; N6-C7-C8-O9 -19° | 0.000
2: C1-C2-C4-C5 76°; C2-C4-C5-N6 83°; C5-N6-C7-C8 79°; N6-C7-C8-O9 -18° | 0.027
3: C1-C2-C4-C5 -170°; C2-C4-C5-N6 -151°; C5-N6-C7-C8 -72°; N6-C7-C8-O9 16° | 0.038

S[C@@H]1CN(Br)CCO1:

1: H9-S1-C2-C3 57°; S1 on C2 equatorial; Br5 on N4 equatorial | 0.000
2: H9-S1-C2-C3 -168°; S1 on C2 equatorial; Br5 on N4 equatorial | 0.030
3: H9-S1-C2-C3 55°; S1 on C2 equatorial; Br5 on N4 axial | 0.059
4: H9-S1-C2-C3 -170°; S1 on C2 equatorial; Br5 on N4 axial | 0.083
5: H9-S1-C2-C3 -71°; S1 on C2 equatorial; Br5 on N4 equatorial | 0.084

CC(=O)/C=[O+]\[O-]:

1: C1-C2-C4-O5 1° | 0.000
2: C1-C2-C4-O5 180° | 0.239